## Calculated geometry (gas phase, Å, at the energy minimum)

45
C15H23N3O3S
N -0.651 2.323 -3.751
C 0.386 1.803 -1.629
H -3.353 -0.474 0.152
C 1.136 -0.816 -0.753
H 2.547 -2.422 2.526
C -0.119 -2.743 -1.062
H -1.459 -0.265 -1.256
S 2.127 -0.300 2.162
C -2.431 -0.147 0.636
H 2.699 2.470 -4.013
H -2.221 -2.496 -0.748
H 2.440 -2.127 0.882
C -0.403 0.629 2.583
H -2.470 0.949 0.665
C 1.645 1.987 -2.199
C 0.129 -0.079 0.143
H -2.389 0.938 3.302
N -2.391 -0.731 1.972
H -1.719 1.918 -2.046
H -0.682 1.934 0.182
H -1.646 -0.552 3.883
C -1.269 -0.633 -0.241
C 1.738 2.321 -3.541
H 1.062 1.855 0.378
O 1.111 -2.222 -0.574
H -0.199 -2.506 -2.129
H 2.155 -0.481 -0.568
H 2.534 1.870 -1.591
C -1.767 0.083 3.005
H 0.898 -0.595 -1.798
H 0.171 0.814 3.489
H 0.083 -1.349 1.906
H -1.279 -2.555 0.728
H 0.605 2.722 -5.328
O 2.177 -0.241 3.590
H -0.521 1.593 2.097
C 0.380 -0.327 1.665
C 0.221 1.442 -0.177
O 2.805 0.689 1.381
C -0.719 2.006 -2.456
C -1.286 -2.165 -0.289
C 0.567 2.468 -4.276
N 2.745 -1.767 1.782
H -0.065 -3.823 -0.951
H -3.318 -0.999 2.267

Structure: NS(=O)(=O)[C@H]1CCNC[C@@H]2CCOC[C@@]21Cc1cccnc1